## Conformers (calculated, isolated molecules, atoms numbered as in the SMILES, hydrogens last, from a machine-learned potential, ±0.004 eV)

### O=C1CC[C@H](C2CC2)O1

| conformer | shape | ΔE (eV) |
| --- | --- | --- |
| 1 | C4-C5-C6-C7 89° | 0.000 |
| 2 | C4-C5-C6-C7 -81° | 0.010 |
| 3 | C4-C5-C6-C7 -155° | 0.014 |
| 4 | C4-C5-C6-C7 -44° | 0.047 |
| 5 | C4-C5-C6-C7 51° | 0.060 |

### O=C1CC[C@H](Cc2ccccc2)O1

| conformer | shape | ΔE (eV) |
| --- | --- | --- |
| 1 | C4-C5-C6-C7 -52°; C5-C6-C7-C8 -79° | 0.000 |
| 2 | C4-C5-C6-C7 66°; C5-C6-C7-C8 -100° | 0.038 |
| 3 | C4-C5-C6-C7 -51°; C5-C6-C7-C8 105° | 0.041 |
| 4 | C4-C5-C6-C7 174°; C5-C6-C7-C8 -102° | 0.065 |
| 5 | C4-C5-C6-C7 -179°; C5-C6-C7-C8 -98° | 0.091 |

### O=C1CC[C@H](F)O1

| conformer | shape | ΔE (eV) |
| --- | --- | --- |
| 1 | differs in other angles | 0.000 |
| 2 | differs in other angles | 0.101 |